Reaction energies, computed (gas phase, 298.15 K, ±3 kJ/mol)

reaction: type | heat of reaction (kJ/mol)
C#Cc1cc(N)cc(Br)c1 + nitric acid, O[N+](=O)[O-] ⇌ C#Cc1cc(N)cc(Br)c1[N+](=O)[O-] + water, O: nitration of the aromatic ring with nitric acid | -90.6
C#Cc1cc(N)cc(Br)c1 + hydrogen, [H][H] ⇌ C=Cc1cc(N)cc(Br)c1: hydrogenation of the C#C bond to C=C | -172.6
C=CC(C)(C)C + water, O ⇌ CC(O)C(C)(C)C: addition of water to the C=C bond | -47.3
C=CC(C)(C)C + hydrogen chloride, Cl ⇌ CC(C)(C)CCCl: addition of hydrogen chloride to the C=C bond | -59.6
Sc1c[nH]c(Cc2ccccc2)n1 + chlorine, ClCl ⇌ Sc1c[nH]c(C(Cl)c2ccccc2)n1 + hydrogen chloride, Cl: chlorination of a saturated carbon | -111.8
C=Cc1cccc(F)c1 + hydrogen chloride, Cl ⇌ Fc1cccc(CCCl)c1: addition of hydrogen chloride to the C=C bond | -54.0
C=Cc1cccc(F)c1 + hydrogen bromide, Br ⇌ Fc1cccc(CCBr)c1: addition of hydrogen bromide to the C=C bond | -63.1